Enthalpies of isomers, computed (isolated molecules, 298.15 K)

C6H7F3O5S (±0.03 eV):

isomer: ΔH relative to the lowest isomer listed (eV)
- C[S@](=O)CC(=O)OC(=O)COC(F)(F)F: 0.000
- CS(=O)(=O)/C=C/C(=O)OCOC(F)(F)F: 0.199
- CS(=O)(=O)COC(=O)/C=C/OC(F)(F)F: 0.210
- CS(=O)(=O)CC(=O)C(=O)COC(F)(F)F: 0.270

C10H14N4 (±0.03 eV):

- N#C[C@](N)(CN)Cc1ccc(N)cc1: 0.000
- N#C[C@](N)(CCN)c1ccc(N)cc1: 0.072

C14H27BN2O3 (±0.013 eV):

- CN(C)[C@]12C[C@@]3(B(O)OCO)CCC[C@H]3C[C@H]1CCN2: 0.000
- CN(C)[C@]12C[C@]3(B(O)OCO)CCC[C@@H]3C[C@H]1CCN2: 0.247
- CN(C)[C@]12C[C@]3(B(O)OCO)CCC[C@H]3C[C@H]1CCN2: 0.260

C13H19ClN4O3S (±0.014 eV):

- O=C(Nc1cncnc1)[C@H](O)OCCN[C@H]1CSCC[C@@H]1Cl: 0.000
- O=C(Nc1cncnc1)[C@H](O)OCCN[C@@H]1CSCC[C@@H]1Cl: 0.035
- O=C(Nc1cncnc1)[C@H](O)OCCN[C@@H]1CSCC[C@H]1Cl: 0.127
- O=C(Nc1cncnc1)[C@H](O)OCCN[C@H]1CSCC[C@H]1Cl: 0.255

C8H12F3NO2 (±0.01 eV):

- O=C(O)[C@H]1CNCCC[C@@H]1C(F)(F)F: 0.000
- O=C(O)[C@H]1CNCCC[C@H]1C(F)(F)F: 0.145

C4H7ClFN (±0.007 eV):

- CN(/C=C/F)CCl: 0.000
- CN(/C=C\F)CCl: 0.011

C12H21Br (±0.01 eV):

- Br[C@H]1CCC[C@@H]2CCCC[C@H]2CC1: 0.000
- Br[C@H]1CCC[C@H]2CCCC[C@@H]2CC1: 0.074
- Br[C@H]1CCC[C@@H]2CCCC[C@@H]2CC1: 0.092
- Br[C@H]1CCC[C@H]2CCCC[C@H]2CC1: 0.167

C11H11N3O2 (±0.011 eV):

- N#Cc1ccc(CC(=O)O/N=C/CN)cc1: 0.000
- N#Cc1ccc(CC(=O)O/N=C\CN)cc1: 0.028